**Reaction enthalpies from bond strengths, computed (gas phase, 298.15 K, bond dissociation enthalpies in kcal/mol, from a machine-learned potential, ±0.5 kcal/mol)**

CCCC(CN)c1ccc(C(F)(F)F)cc1 + ClCl → CCCC(CN)c1ccc(C(F)(F)F)c(Cl)c1 + Cl
Broken: C-H in CCCC(CN)c1ccc(C(F)(F)F)cc1 114.0, Cl-Cl in ClCl 57.8
Formed: C-Cl in CCCC(CN)c1ccc(C(F)(F)F)c(Cl)c1 94.2, H-Cl in Cl 103.0
ΔH = 171.8 - 197.2 = -25.4 kcal/mol

COC(=O)CC(CN)B(O)O + Br → COC(=O)CBr + NCCB(O)O
Broken: C-C in COC(=O)CC(CN)B(O)O 79.7, Br-H in Br 87.2
Formed: C-Br in COC(=O)CBr 62.8, C-H in NCCB(O)O 95.5
ΔH = 166.9 - 158.3 = 8.6 kcal/mol

COC(CN)CN(C)C + OO → NO + COC(CO)CN(C)C
Broken: N-C in COC(CN)CN(C)C 86.9, O-O in OO 50.1
Formed: N-O in NO 63.6, C-O in COC(CO)CN(C)C 97.7
ΔH = 137.0 - 161.3 = -24.3 kcal/mol